## Enthalpies of isomers of C9H16O2 (calculated, gas phase, 298.15 K, machine-learned potential, ±0.9 kJ/mol)

isomer	relative enthalpy (kJ/mol)
OC[C@@H]1CC[C@@H]([C@H]2CO2)CC1	0.0
OC[C@@H]1CC[C@H]([C@H]2CO2)CC1	7.4